## Calculated conformers (gas phase, atoms numbered as in the SMILES, hydrogens last, ±0.004 eV)

### OCCC1=C[C@@H](Br)C1

| conformer | shape | relative energy (eV) |
| --- | --- | --- |
| 1 | H9-O1-C2-C3 -56°; O1-C2-C3-C4 64°; C2-C3-C4-C5 -104° | 0.000 |
| 2 | H9-O1-C2-C3 49°; O1-C2-C3-C4 -64°; C2-C3-C4-C5 107° | 0.020 |
| 3 | H9-O1-C2-C3 175°; O1-C2-C3-C4 -67°; C2-C3-C4-C5 -125° | 0.042 |
| 4 | H9-O1-C2-C3 180°; O1-C2-C3-C4 64°; C2-C3-C4-C5 110° | 0.052 |
| 5 | H9-O1-C2-C3 -67°; O1-C2-C3-C4 -175°; C2-C3-C4-C5 -117° | 0.061 |

### CS(=O)(=O)[C@@H](CO)CCN

| conformer | shape | relative energy (eV) |
| --- | --- | --- |
| 1 | C1-S2-C5-C6 71°; S2-C5-C6-O7 74°; C5-C6-O7-H17 -58°; S2-C5-C8-C9 -180°; C5-C8-C9-N10 -55°; hydrogen bond O7-H···O4 2.05 Å | 0.000 |
| 2 | C1-S2-C5-C6 -80°; S2-C5-C6-O7 -71°; C5-C6-O7-H17 59°; S2-C5-C8-C9 63°; C5-C8-C9-N10 -83°; hydrogen bond O7-H···O3 1.97 Å; hydrogen bond N10-H···O4 2.12 Å | 0.046 |
| 3 | C1-S2-C5-C6 33°; S2-C5-C6-O7 52°; C5-C6-O7-H17 67°; S2-C5-C8-C9 -72°; C5-C8-C9-N10 -66°; hydrogen bond O7-H···N10 1.85 Å | 0.058 |
| 4 | C1-S2-C5-C6 -75°; S2-C5-C6-O7 -71°; C5-C6-O7-H17 56°; S2-C5-C8-C9 156°; C5-C8-C9-N10 179°; hydrogen bond O7-H···O4 1.99 Å | 0.089 |
| 5 | C1-S2-C5-C6 73°; S2-C5-C6-O7 73°; C5-C6-O7-H17 -58°; S2-C5-C8-C9 -179°; C5-C8-C9-N10 -57°; hydrogen bond O7-H···O3 2.01 Å | 0.094 |

### NCCOC(=O)c1cc(Cl)ncc1B(O)O

| conformer | shape | relative energy (eV) |
| --- | --- | --- |
| 1 | H17-N1-C2-C3 170°; N1-C2-C3-O4 -57°; C2-C3-O4-C5 -79°; C3-O4-C5-O6 -5°; O4-C5-C7-C8 -31°; hydrogen bond O15-H···O6 1.74 Å | 0.000 |
| 2 | H17-N1-C2-C3 177°; N1-C2-C3-O4 65°; C2-C3-O4-C5 -178°; C3-O4-C5-O6 -1°; O4-C5-C7-C8 2° | 0.225 |
| 3 | H17-N1-C2-C3 60°; N1-C2-C3-O4 63°; C2-C3-O4-C5 -176°; C3-O4-C5-O6 0°; O4-C5-C7-C8 4° | 0.235 |
| 4 | H17-N1-C2-C3 -64°; N1-C2-C3-O4 65°; C2-C3-O4-C5 -179°; C3-O4-C5-O6 5°; O4-C5-C7-C8 -138° | 0.291 |
| 5 | H17-N1-C2-C3 -58°; N1-C2-C3-O4 178°; C2-C3-O4-C5 83°; C3-O4-C5-O6 -5°; O4-C5-C7-C8 131° | 0.343 |

### O=C(N[C@@H]1CC[C@@H]2CCC[C@@H]3S[C@@H]3[C@@H]2C1)c1ccccc1

| conformer | shape | relative energy (eV) |
| --- | --- | --- |
| 1 | O1-C2-N3-C4 -2°; C2-N3-C4-C5 -78°; O1-C2-C16-C17 -156°; N3 on C4 equatorial; C8 on C7 axial; C13 on C14 equatorial | 0.000 |
| 2 | O1-C2-N3-C4 3°; C2-N3-C4-C5 -81°; O1-C2-C16-C17 155°; N3 on C4 equatorial; C8 on C7 axial; C13 on C14 equatorial | 0.004 |
| 3 | O1-C2-N3-C4 -3°; C2-N3-C4-C5 66°; O1-C2-C16-C17 -153°; N3 on C4 equatorial; C8 on C7 axial; C13 on C14 equatorial | 0.033 |
| 4 | O1-C2-N3-C4 6°; C2-N3-C4-C5 -160°; O1-C2-C16-C17 -23°; N3 on C4 equatorial; C8 on C7 axial; C13 on C14 equatorial | 0.095 |
| 5 | O1-C2-N3-C4 2°; C2-N3-C4-C5 -154°; O1-C2-C16-C17 -153°; N3 on C4 equatorial; C8 on C7 axial; C13 on C14 equatorial | 0.103 |

### O=C(N[C@@H]1CC[C@@H]2CCC[C@@H]3S[C@H]3[C@H]2C1)c1ccccc1

| conformer | shape | relative energy (eV) |
| --- | --- | --- |
| 1 | O1-C2-N3-C4 4°; C2-N3-C4-C5 -77°; O1-C2-C16-C17 156°; N3 on C4 axial; C8 on C7 equatorial; C13 on C14 equatorial | 0.000 |
| 2 | O1-C2-N3-C4 4°; C2-N3-C4-C5 -159°; O1-C2-C16-C17 158°; N3 on C4 axial; C8 on C7 equatorial; C13 on C14 equatorial | 0.010 |
| 3 | O1-C2-N3-C4 -3°; C2-N3-C4-C5 -76°; O1-C2-C16-C17 -155° | 0.130 |
| 4 | O1-C2-N3-C4 6°; C2-N3-C4-C5 -150°; O1-C2-C16-C17 158° | 0.163 |

### O=C(N[C@@H]1CC[C@@H]2CCC[C@H]3S[C@@H]3[C@@H]2C1)c1ccccc1

| conformer | shape | relative energy (eV) |
| --- | --- | --- |
| 1 | O1-C2-N3-C4 -2°; C2-N3-C4-C5 -77°; O1-C2-C16-C17 -156°; N3 on C4 equatorial; C8 on C7 axial; C13 on C14 equatorial | 0.000 |
| 2 | O1-C2-N3-C4 4°; C2-N3-C4-C5 -80°; O1-C2-C16-C17 155°; N3 on C4 equatorial; C8 on C7 axial; C13 on C14 equatorial | 0.003 |
| 3 | O1-C2-N3-C4 6°; C2-N3-C4-C5 -159°; O1-C2-C16-C17 -25°; N3 on C4 equatorial; C8 on C7 axial; C13 on C14 equatorial | 0.017 |
| 4 | O1-C2-N3-C4 -2°; C2-N3-C4-C5 64°; O1-C2-C16-C17 26°; N3 on C4 equatorial; C8 on C7 axial; C13 on C14 equatorial | 0.047 |
| 5 | O1-C2-N3-C4 -1°; C2-N3-C4-C5 62°; O1-C2-C16-C17 152°; N3 on C4 equatorial; C8 on C7 axial; C13 on C14 equatorial | 0.050 |